## Calculated conformers (gas phase, atoms numbered as in the SMILES, hydrogens last, ±0.1 kcal/mol)

### C=C(N)c1nncnc1COC(F)(F)F

conformer: shape | relative energy (kcal/mol)
1: C1-C2-N3-H18 -21°; C1-C2-C4-N5 147°; N8-C9-C10-O11 -89°; C9-C10-O11-C12 177°; C10-O11-C12-F13 180° | 0.00
2: C1-C2-N3-H18 -151°; C1-C2-C4-N5 149°; N8-C9-C10-O11 -100°; C9-C10-O11-C12 73°; C10-O11-C12-F13 -71° | 0.75
3: C1-C2-N3-H18 153°; C1-C2-C4-N5 -147°; N8-C9-C10-O11 -27°; C9-C10-O11-C12 -89°; C10-O11-C12-F13 54° | 1.11
4: C1-C2-N3-H18 -148°; C1-C2-C4-N5 139°; N8-C9-C10-O11 124°; C9-C10-O11-C12 168°; C10-O11-C12-F13 178° | 1.66
5: C1-C2-N3-H18 -144°; C1-C2-C4-N5 36°; N8-C9-C10-O11 93°; C9-C10-O11-C12 -172°; C10-O11-C12-F13 63° | 1.95

### CC(=O)COC(=O)COS(C)(=O)=O

1: C1-C2-C4-O5 13°; C2-C4-O5-C6 77°; C4-O5-C6-O7 0°; O5-C6-C8-O9 171°; C6-C8-O9-S10 -74° | 0.00
2: C1-C2-C4-O5 174°; C2-C4-O5-C6 -72°; C4-O5-C6-O7 -8°; O5-C6-C8-O9 172°; C6-C8-O9-S10 -76° | 0.02
3: C1-C2-C4-O5 -179°; C2-C4-O5-C6 -171°; C4-O5-C6-O7 -5°; O5-C6-C8-O9 -12°; C6-C8-O9-S10 -76° | 1.93
4: C1-C2-C4-O5 -174°; C2-C4-O5-C6 71°; C4-O5-C6-O7 8°; O5-C6-C8-O9 -179°; C6-C8-O9-S10 171° | 2.80

### NS(=O)(=O)[C@@H]1CC[C@@H](S(=O)(=O)CN[C@H]2CCCCO2)CC1

1: H22-N1-S2-O3 -6°; N1-S2-C5-C6 63°; C7-C8-S9-O10 -173°; C8-S9-C12-N13 -78°; S9-C12-N13-C14 102°; S2 on C5 equatorial; S9 on C8 equatorial; N13 on C14 equatorial | 0.00
2: H22-N1-S2-O3 -127°; N1-S2-C5-C6 -63°; C7-C8-S9-O10 48°; C8-S9-C12-N13 -57°; S9-C12-N13-C14 -92°; S2 on C5 equatorial; S9 on C8 equatorial; N13 on C14 equatorial | 0.52
3: H22-N1-S2-O3 3°; N1-S2-C5-C6 -176°; C7-C8-S9-O10 -178°; C8-S9-C12-N13 -60°; S9-C12-N13-C14 165°; S2 on C5 equatorial; S9 on C8 equatorial; N13 on C14 axial | 1.45
4: H22-N1-S2-O3 -128°; N1-S2-C5-C6 62°; C7-C8-S9-O10 65°; C8-S9-C12-N13 58°; S9-C12-N13-C14 178°; S2 on C5 equatorial; S9 on C8 equatorial; N13 on C14 equatorial | 4.40
5: H22-N1-S2-O3 -1°; N1-S2-C5-C6 -62°; C7-C8-S9-O10 178°; C8-S9-C12-N13 165°; S9-C12-N13-C14 63°; S2 on C5 equatorial; S9 on C8 equatorial; N13 on C14 equatorial | 5.11

### C/N=C(/CCc1ccccc1)c1ccncc1

1: N2-C3-C4-C5 -56°; C3-C4-C5-C6 -64°; C4-C5-C6-C7 -81°; N2-C3-C12-C13 -64° | 0.00
2: N2-C3-C4-C5 -59°; C3-C4-C5-C6 -58°; C4-C5-C6-C7 -73°; N2-C3-C12-C13 88° | 0.24
3: N2-C3-C4-C5 -127°; C3-C4-C5-C6 51°; C4-C5-C6-C7 35°; N2-C3-C12-C13 -114° | 0.30
4: N2-C3-C4-C5 63°; C3-C4-C5-C6 55°; C4-C5-C6-C7 71°; N2-C3-C12-C13 -72° | 0.32

### C/N=C(\CCc1ccccc1)c1ccncc1

1: N2-C3-C4-C5 -105°; C3-C4-C5-C6 65°; C4-C5-C6-C7 -88°; N2-C3-C12-C13 -170° | 0.00
2: N2-C3-C4-C5 74°; C3-C4-C5-C6 65°; C4-C5-C6-C7 -86°; N2-C3-C12-C13 -159° | 0.41
3: N2-C3-C4-C5 -86°; C3-C4-C5-C6 -66°; C4-C5-C6-C7 -86°; N2-C3-C12-C13 180° | 0.89
4: N2-C3-C4-C5 -93°; C3-C4-C5-C6 -179°; C4-C5-C6-C7 -80°; N2-C3-C12-C13 175° | 1.13

### O=C(O[C@](B(O)O)(C(=O)[C@@H]1CN1)C(F)(F)F)c1ncn[nH]1

1: O1-C2-O3-C4 9°; C2-O3-C4-B5 57°; O3-C4-B5-O6 28°; C4-B5-O6-H22 -179°; C4-B5-O7-H23 7°; hydrogen bond O7-H···O9 1.90 Å | 0.00
2: O1-C2-O3-C4 -1°; C2-O3-C4-B5 -35°; O3-C4-B5-O6 -56°; C4-B5-O6-H22 -175°; C4-B5-O7-H23 -6°; hydrogen bond N12-H···O9 2.27 Å | 1.82
3: O1-C2-O3-C4 3°; C2-O3-C4-B5 -32°; O3-C4-B5-O6 131°; C4-B5-O6-H22 -10°; C4-B5-O7-H23 -177°; hydrogen bond N12-H···O9 2.27 Å | 3.40
4: O1-C2-O3-C4 2°; C2-O3-C4-B5 -24°; O3-C4-B5-O6 -73°; C4-B5-O6-H22 -177°; C4-B5-O7-H23 -20° | 4.64
5: O1-C2-O3-C4 -2°; C2-O3-C4-B5 -36°; O3-C4-B5-O6 -52°; C4-B5-O6-H22 -174°; C4-B5-O7-H23 -3° | 5.83